# Electron affinities of radicals, computed (isolated molecules, 298.15 K, from a machine-learned potential, ±0.5 kcal/mol)

| radical | anion | electron affinity (kcal/mol) |
| --- | --- | --- |
| C=CC(O)=CC(=O)[CH]C1CCC1 | C=CC(O)=CC(=O)[CH-]C1CCC1 | 53.1 |
| C=CC([O])=CC(=O)CC1CCC1 | C=CC([O-])=CC(=O)CC1CCC1 | 69.5 |